Computed bond dissociation enthalpies (gas phase, 298.15 K, machine-learned potential, ±0.02 eV)

CC#CCC(N)C(F)F:

{"bond": "C-C", "radicals_formed": "[CH2]C#CC + N[CH]C(F)F", "bond_dissociation_enthalpy_ev": 3.163}
{"bond": "C-C", "radicals_formed": "CC#CC[CH]N + F[CH]F", "bond_dissociation_enthalpy_ev": 3.896}
{"bond": "C-N", "radicals_formed": "CC#CC[CH]C(F)F + [NH2]", "bond_dissociation_enthalpy_ev": 3.903}
{"bond": "C-H", "radicals_formed": "CC#C[CH]C(N)C(F)F + [H]", "bond_dissociation_enthalpy_ev": 3.934}
{"bond": "C-H", "radicals_formed": "[CH2]C#CCC(N)C(F)F + [H]", "bond_dissociation_enthalpy_ev": 3.958}
{"bond": "C-H", "radicals_formed": "CC#CC[C](N)C(F)F + [H]", "bond_dissociation_enthalpy_ev": 4.004}
{"bond": "N-H", "radicals_formed": "CC#CCC([NH])C(F)F + [H]", "bond_dissociation_enthalpy_ev": 4.436}
{"bond": "C-H", "radicals_formed": "CC#CCC(N)[C](F)F + [H]", "bond_dissociation_enthalpy_ev": 4.447}
{"bond": "C-F", "radicals_formed": "CC#CCC(N)[CH]F + [F]", "bond_dissociation_enthalpy_ev": 5.288}
{"bond": "C-C", "radicals_formed": "[C]#CC + [CH2]C(N)C(F)F", "bond_dissociation_enthalpy_ev": 5.448}
{"bond": "C-C", "radicals_formed": "[CH3] + [C]#CCC(N)C(F)F", "bond_dissociation_enthalpy_ev": 5.451}

COC(=O)CC(N)(O)C1CO1:

{"bond": "C-C", "radicals_formed": "[CH2]C(=O)OC + N[C](O)C1CO1", "bond_dissociation_enthalpy_ev": 3.582}
{"bond": "C-N", "radicals_formed": "COC(=O)C[C](O)C1CO1 + [NH2]", "bond_dissociation_enthalpy_ev": 3.778}
{"bond": "C-O", "radicals_formed": "[CH3] + NC(O)(CC([O])=O)C1CO1", "bond_dissociation_enthalpy_ev": 3.851}
{"bond": "C-C", "radicals_formed": "COC(=O)C[C](N)O + [CH]1CO1", "bond_dissociation_enthalpy_ev": 4.009}
{"bond": "C-O", "radicals_formed": "COC(=O)C[C](N)C1CO1 + [OH]", "bond_dissociation_enthalpy_ev": 4.019}
{"bond": "C-C", "radicals_formed": "CO[C]=O + [CH2]C(N)(O)C1CO1", "bond_dissociation_enthalpy_ev": 4.136}
{"bond": "C-H", "radicals_formed": "COC(=O)[CH]C(N)(O)C1CO1 + [H]", "bond_dissociation_enthalpy_ev": 4.213}
{"bond": "C-H", "radicals_formed": "[CH2]OC(=O)CC(N)(O)C1CO1 + [H]", "bond_dissociation_enthalpy_ev": 4.332}
{"bond": "C-O", "radicals_formed": "C[O] + NC(O)(C[C]=O)C1CO1", "bond_dissociation_enthalpy_ev": 4.422}
{"bond": "N-H", "radicals_formed": "COC(=O)CC([NH])(O)C1CO1 + [H]", "bond_dissociation_enthalpy_ev": 4.476}
{"bond": "C-H", "radicals_formed": "COC(=O)CC(N)(O)[C]1CO1 + [H]", "bond_dissociation_enthalpy_ev": 4.525}
{"bond": "C-H", "radicals_formed": "COC(=O)CC(N)(O)C1[CH]O1 + [H]", "bond_dissociation_enthalpy_ev": 4.539}
{"bond": "O-H", "radicals_formed": "COC(=O)CC(N)([O])C1CO1 + [H]", "bond_dissociation_enthalpy_ev": 4.646}

CCc1ccc(C(C)C)cc1:

{"bond": "C-C", "radicals_formed": "C[CH]c1ccc(CC)cc1 + [CH3]", "bond_dissociation_enthalpy_ev": 3.312}
{"bond": "C-C", "radicals_formed": "[CH3] + [CH2]c1ccc(C(C)C)cc1", "bond_dissociation_enthalpy_ev": 3.350}
{"bond": "C-H", "radicals_formed": "CCc1ccc([C](C)C)cc1 + [H]", "bond_dissociation_enthalpy_ev": 3.768}
{"bond": "C-H", "radicals_formed": "C[CH]c1ccc(C(C)C)cc1 + [H]", "bond_dissociation_enthalpy_ev": 3.786}
{"bond": "C-C", "radicals_formed": "CCc1cc[c]cc1 + C[CH]C", "bond_dissociation_enthalpy_ev": 4.370}
{"bond": "C-H", "radicals_formed": "[CH2]C(C)c1ccc(CC)cc1 + [H]", "bond_dissociation_enthalpy_ev": 4.402}
{"bond": "C-H", "radicals_formed": "[CH2]Cc1ccc(C(C)C)cc1 + [H]", "bond_dissociation_enthalpy_ev": 4.412}
{"bond": "C-C", "radicals_formed": "[CH2]C + CC(C)c1cc[c]cc1", "bond_dissociation_enthalpy_ev": 4.435}
{"bond": "C-H", "radicals_formed": "CCc1c[c]c(C(C)C)cc1 + [H]", "bond_dissociation_enthalpy_ev": 4.846}
{"bond": "C-H", "radicals_formed": "CCc1[c]cc(C(C)C)cc1 + [H]", "bond_dissociation_enthalpy_ev": 4.867}